# Vibrations of C=CCNC(=O)CCl, C5H8ClNO (computed, gas phase, harmonic)

Harmonic vibrations (cm^-1): 17, 55, 72, 113, 189, 273, 353, 396, 450, 516, 600, 625, 686, 785, 885, 938, 940, 948, 1015, 1035, 1113, 1173, 1204, 1270, 1286, 1303, 1317, 1376, 1460, 1463, 1499, 1577, 1696, 1743, 3053, 3113, 3117, 3145, 3163, 3177, 3240, 3626
Zero-point energy: 3.472 eV
Entropy at 298.15 K (vibrations below 60 cm^-1 counted as 60): 402.9 J/(mol K)
Rotational constants (GHz): 2.659, 0.864, 0.681